## Conformers (calculated, isolated molecules, atoms numbered as in the SMILES, hydrogens last, ±0.004 eV)

### CO[C@@H](NC(C)=O)NC(=O)c1ccccc1

conformer	shape	ΔE (eV)
1	C1-O2-C3-N4 173°; O2-C3-N4-C5 79°; C3-N4-C5-C6 -168°; O2-C3-N8-C9 105°; C3-N8-C9-O10 -3°; hydrogen bond N8-H···O7 1.99 Å	0.000
2	C1-O2-C3-N4 172°; O2-C3-N4-C5 82°; C3-N4-C5-C6 -173°; O2-C3-N8-C9 109°; C3-N8-C9-O10 -5°; hydrogen bond N8-H···O7 1.98 Å	0.003
3	C1-O2-C3-N4 -67°; O2-C3-N4-C5 95°; C3-N4-C5-C6 -176°; O2-C3-N8-C9 93°; C3-N8-C9-O10 -3°; hydrogen bond N8-H···O7 1.94 Å	0.057
4	C1-O2-C3-N4 -68°; O2-C3-N4-C5 96°; C3-N4-C5-C6 -179°; O2-C3-N8-C9 95°; C3-N8-C9-O10 -3°; hydrogen bond N8-H···O7 1.92 Å	0.057
5	C1-O2-C3-N4 67°; O2-C3-N4-C5 -107°; C3-N4-C5-C6 -169°; O2-C3-N8-C9 161°; C3-N8-C9-O10 9°	0.081

### CC(=O)[C@@]1(Cl)[C@@H](C#Cc2cccnn2)CC[C@H](OC(F)(F)F)[C@@H]1Cl

conformer	shape	ΔE (eV)
1	C1-C2-C4-Cl5 -37°; C16-C17-O18-C19 103°; C17-O18-C19-F20 -177°; C2 on C4 equatorial; Cl5 on C4 axial; C7 on C6 axial; O18 on C17 axial; Cl24 on C23 equatorial	0.000
2	C1-C2-C4-Cl5 -38°; C16-C17-O18-C19 103°; C17-O18-C19-F20 -177°; C2 on C4 equatorial; Cl5 on C4 axial; C7 on C6 axial; O18 on C17 axial; Cl24 on C23 equatorial	0.034
3	C1-C2-C4-Cl5 -42°; C16-C17-O18-C19 103°; C17-O18-C19-F20 -59°; C2 on C4 equatorial; Cl5 on C4 axial; C7 on C6 axial; O18 on C17 axial; Cl24 on C23 equatorial	0.083

### CP(C)[C@@H](N)[C@@]1(S(N)(=O)=O)CO1

conformer	shape	ΔE (eV)
1	C1-P2-C4-N5 62°; P2-C4-N5-H20 76°; P2-C4-C6-S7 65°; C4-C6-S7-N8 -84°; C6-S7-N8-H22 -70°	0.000
2	C1-P2-C4-N5 166°; P2-C4-N5-H20 -172°; P2-C4-C6-S7 -57°; C4-C6-S7-N8 75°; C6-S7-N8-H22 131°; hydrogen bond N5-H···O10 2.23 Å	0.081
3	C1-P2-C4-N5 55°; P2-C4-N5-H20 81°; P2-C4-C6-S7 58°; C4-C6-S7-N8 -82°; C6-S7-N8-H22 93°	0.086
4	C1-P2-C4-N5 162°; P2-C4-N5-H20 60°; P2-C4-C6-S7 145°; C4-C6-S7-N8 53°; C6-S7-N8-H22 -121°	0.140

### C[C@@]12CCCCC[C@@H]1[C@@H](/N=C/[C@H]1CC[C@H](S(C)(=O)=O)C1)C2

conformer	shape	ΔE (eV)
1	C8-C9-N10-C11 -123°; N10-C11-C12-C13 -106°; C14-C15-S16-C17 -179°	0.000
2	C8-C9-N10-C11 -123°; N10-C11-C12-C13 -108°; C14-C15-S16-C17 -179°	0.005
3	C8-C9-N10-C11 -130°; N10-C11-C12-C13 -9°; C14-C15-S16-C17 63°	0.057
4	C8-C9-N10-C11 -128°; N10-C11-C12-C13 119°; C14-C15-S16-C17 62°	0.102
5	C8-C9-N10-C11 -124°; N10-C11-C12-C13 -112°; C14-C15-S16-C17 174°	0.105

### C[C@@]12CCCCC[C@@H]1[C@@H](/N=C\[C@@H]1CC[C@@H](S(C)(=O)=O)C1)C2

conformer	shape	ΔE (eV)
1	C8-C9-N10-C11 -174°; N10-C11-C12-C13 -141°; C14-C15-S16-C17 -61°	0.000
2	C8-C9-N10-C11 -177°; N10-C11-C12-C13 -101°; C14-C15-S16-C17 -69°	0.068
3	C8-C9-N10-C11 -145°; N10-C11-C12-C13 -165°; C14-C15-S16-C17 179°	0.071
4	C8-C9-N10-C11 -170°; N10-C11-C12-C13 -148°; C14-C15-S16-C17 66°	0.079

### C#C[C@@H]1C[C@@H]2CCOC[C@H]2C1

conformer	shape	ΔE (eV)
1	C4 on C5 equatorial; C11 on C10 equatorial	0.000
2	differs in other angles	0.230